Geometry, computed (gas phase, Å, at the energy minimum)

52
C16H28N4O4
C 1.6079 1.2952 0.2288
C 3.5714 -1.4401 -2.8207
H -2.6992 0.4167 1.5239
N 1.7727 -0.1585 -1.8241
H 1.6296 0.2121 -2.7473
C -1.4577 -0.8854 0.2725
C 3.2796 2.9330 0.2265
C -1.0569 -0.2495 -2.0203
H 3.6491 -2.5218 -2.8873
H 0.9438 -1.8542 0.6899
C -2.6287 0.2060 0.4504
C 0.1629 -2.2715 1.3192
C 1.5958 1.1323 1.7431
C 2.7421 -1.0861 -1.6120
H 2.2589 -0.1805 3.2715
H 0.7085 2.6652 -1.3299
H 4.5725 -1.0393 -2.6737
N -0.9039 -1.3030 1.5456
H -5.1075 0.5823 1.4234
C -0.8013 1.3335 -0.0402
H -0.6303 -1.1915 -2.3827
C -0.5166 -0.0418 -0.6009
C 0.9696 0.3692 -0.7868
H 3.3094 3.0153 1.3155
O 2.9015 1.6285 -0.1905
O -0.6995 0.8239 -2.8916
N -3.8760 -0.2518 -0.1141
H -5.9314 0.1233 -0.0838
H -0.6508 1.3076 1.0353
H -2.5054 1.4784 -1.1483
H 3.5506 0.6455 2.3864
H 0.6024 -2.5508 2.2759
H -4.9081 1.5612 -0.0308
H -1.8620 -1.7602 -0.2714
H 2.5876 3.6827 -0.1610
H -1.2116 0.7250 -3.6958
C -1.9205 -1.9339 2.3736
H 2.7269 -0.6954 1.6083
C -5.0176 0.5425 0.3313
H -2.3506 -2.8229 1.8820
C 2.5871 0.1416 2.2872
N -2.2387 1.5163 -0.1691
C 0.5230 1.8620 -0.6347
O 0.9172 1.8372 2.4566
H -1.4690 -2.2524 3.3112
H 3.1645 -1.0426 -3.7481
H -4.0131 -1.2196 0.1466
O 2.9373 -1.5981 -0.5227
H -2.1416 -0.3636 -1.9874
H -2.7267 -1.2426 2.6072
H 4.2735 3.1062 -0.1743
H -0.2208 -3.1859 0.8378

Structure: CN[C@@H]1N[C@@H]2[C@@H]3[C@](NC(C)=O)([C@@]2(CO)[C@H]1N(C)C)[C@]3(OC)C(C)=O

52
C16H28N4O4
H -1.1012 2.6949 -1.7933
C 2.0094 0.1127 -0.2586
C 1.2187 1.3618 -0.6813
H -3.6528 1.3177 -0.9118
C 0.3440 -1.3594 -1.7264
H -2.9462 -0.3932 2.1241
H -0.8423 0.7203 -4.1452
H 0.7482 1.6194 -2.6733
C 2.0436 -0.8322 2.8320
C 0.8719 -0.2276 0.7339
N -2.2194 0.5341 0.4111
C -1.1759 1.4649 -0.0052
H -4.2991 0.3719 0.4391
H 1.0827 -2.3545 4.0571
N -1.9926 0.9459 -2.3448
H 2.4594 1.5505 2.0992
H 2.8039 -2.5984 3.7132
C -1.0058 1.6277 -1.5573
H 0.1879 3.0881 1.4663
H 0.7705 -3.8381 -0.8906
H 0.4563 -1.3575 -3.8540
N 0.3756 1.1757 -1.8460
O 1.8985 -2.2443 -0.1578
C 2.0415 -1.8544 3.9388
H 1.5392 -2.5018 -3.0484
H 2.3163 -1.3630 4.8676
H -3.7028 2.0190 0.7269
H -1.4430 2.4653 0.3780
C 0.6456 2.1182 1.6619
C 1.1841 -1.0833 -0.4959
O 2.9562 -0.0281 2.7157
H -1.2049 -0.1072 2.1467
H -2.3194 1.2381 2.4173
H 0.3304 -1.6375 2.1559
H 3.0730 0.0454 -0.0912
C 0.2542 1.1787 0.5092
C -2.1597 0.3075 1.8472
C 1.1247 -1.4922 -3.0083
H 1.9499 -0.7862 -3.0513
O 2.0263 2.3561 1.7717
H 0.2283 1.7406 2.6023
C 1.0813 -3.3900 0.0541
H -2.5972 0.6026 -4.3071
O -0.8138 -1.7115 -1.6372
C -1.7974 1.1116 -3.7736
C -3.5430 1.0977 0.1426
H 0.1786 -3.1458 0.6165
H 1.6882 -4.0995 0.6096
N 0.9712 -0.8797 1.9964
H -1.9923 -0.0351 -2.0942
H -1.8505 2.1727 -4.0241
H 1.7997 2.2815 -0.6571

Structure: CN[C@@H]1N[C@@H]2[C@H]3[C@@](NC(C)=O)([C@]2(CO)[C@@H]1N(C)C)[C@@]3(OC)C(C)=O

21
C7H13P
H 1.9667 -1.1512 2.3070
H -1.4542 -1.2733 -2.3979
H -0.4465 -0.4583 2.0980
C -2.1627 1.2911 -1.2776
H 2.4039 0.3413 -0.3685
H -1.9768 2.1615 -0.6502
H -3.1832 -1.4488 -2.0405
C 2.7250 0.0325 0.6141
H 3.6682 -0.4906 0.6386
H -1.4350 1.2764 -2.0908
H 3.1051 1.0282 2.5715
H -2.0088 -2.4684 -1.2079
H -3.1626 1.3846 -1.7010
C 2.3916 0.9353 1.7672
C 0.2365 -0.3848 1.2566
P -2.0727 -0.2345 -0.2526
C 1.6760 -0.3863 1.5989
H 0.3772 -0.2252 -0.8345
C -0.2836 -0.2818 0.0286
H 1.8183 1.8241 1.5508
C -2.1823 -1.4715 -1.6097

Structure: CP(C)/C=C/C1CC1

28
C14H11FO2
H 1.1941 -1.3376 5.3046
H -0.4922 -1.7423 -2.6110
H 0.3996 -3.3609 4.1247
H 1.0606 0.8699 4.1948
C -0.8275 -1.0418 -1.8503
C 0.7896 0.6570 -2.7604
C -0.4700 0.3744 -2.2325
C -1.3680 1.4188 -2.0290
O -0.8251 -0.9086 0.4963
C 0.1944 0.0900 2.3980
H -2.3437 1.2111 -1.6114
H -0.5307 -3.1740 1.8293
C -1.0272 2.7272 -2.3545
C -0.1832 -2.3003 2.3603
F 0.5654 4.2286 -3.1999
C 0.2278 2.9688 -2.8799
H 2.1189 2.1926 -3.5005
O 0.8994 -2.0070 -0.4724
C 0.7141 -0.0166 3.6836
C -0.1338 -1.4067 -0.5627
C 1.1486 1.9578 -3.0894
H -1.7149 3.5466 -2.2082
H 0.1261 1.0417 1.8911
C 0.3408 -2.3953 3.6437
H -1.9033 -1.1350 -1.7194
C 0.7888 -1.2570 4.3064
C -0.2470 -1.0547 1.7575
H 1.4982 -0.1469 -2.9087

Structure: O=C(Cc1ccc(F)cc1)Oc1ccccc1